Reaction enthalpies from bond strengths (computed, isolated molecules, 298.15 K, bond dissociation enthalpies in kcal/mol, ±0.5 kcal/mol)

C=CC1CCC=C1Cl + CCl → C=CC1CCC=C1C + ClCl: ΔH 19.1 kcal/mol
  broken: C-Cl in C=CC1CCC=C1Cl 99.7, C-Cl in CCl 83.6
  formed: C-C in C=CC1CCC=C1C 106.4, Cl-Cl in ClCl 57.8

C=C=CSC + CCl → C + C=C=CSCCl: ΔH -2.1 kcal/mol
  broken: H-C in C=C=CSC 94.2, C-Cl in CCl 83.6
  formed: H-C in C 104.7, C-Cl in C=C=CSCCl 75.2